Reaction thermochemistry (calculated, gas phase, 298.15 K, ±0.8 kcal/mol)

reaction: reaction enthalpy (kcal/mol)
CC(=O)NC1CC([N+](=O)[O-])C(=O)O1 + ClCl -> CC(=O)NC1OC(=O)C([N+](=O)[O-])C1Cl + Cl: -24.1
CC(=O)NC1CC([N+](=O)[O-])C(=O)O1 + O -> CC(=O)O + NC1CC([N+](=O)[O-])C(=O)O1: 1.5
CC(=O)NC1CC([N+](=O)[O-])C(=O)O1 + ClCl -> O=C(CCl)NC1CC([N+](=O)[O-])C(=O)O1 + Cl: -25.5
CC(=O)NC1CC([N+](=O)[O-])C(=O)O1 + 3 [H][H] -> CC(=O)NC1CC(N)C(=O)O1 + 2 O: -109.2